Effects of one substituent, computed (gas phase, 298.15 K, machine-learned potential, ±0.5 kcal/mol):

Bond dissociation enthalpy:

substituent,molecule,product,bond dissociation enthalpy (kcal/mol)
fluoromethyl,CC(C)(C)CSSCCF,CC(C)(C)CS[S] + [CH2]CF,59.6
methoxy,COCSSCC(C)(C)C,[CH2]OC + CC(C)(C)CS[S],56.9
methoxycarbonyl,COC(=O)CSSCC(C)(C)C,[CH2]C(=O)OC + CC(C)(C)CS[S],53.8
dimethylphosphino,CP(C)CSSCC(C)(C)C,[CH2]P(C)C + CC(C)(C)CS[S],54.2
mercapto,CC(C)(C)CSSCS,CC(C)(C)CS[S] + [CH2]S,52.2
tert-butyl,CC(C)(C)CSSCC(C)(C)C,[CH2]C(C)(C)C + CC(C)(C)CS[S],59.3
H,CSSCC(C)(C)C,[CH3] + CC(C)(C)CS[S],58.5
methylsulfonyl,CC(C)(C)CSSCS(C)(=O)=O,CC(C)(C)CS[S] + [CH2]S(C)(=O)=O,61.2

Deprotonation enthalpy:

substituent,molecule,product,deprotonation enthalpy (kcal/mol)
carbamoyl,NC(=O)N1CCOC(C=O)C1,NC(=O)N1CCO[C-](C=O)C1,346.2
phenyl,O=CC1CN(c2ccccc2)CCO1,O=C[C-]1CN(c2ccccc2)CCO1,357.7
chloro,O=CC1CN(Cl)CCO1,O=C[C-]1CN(Cl)CCO1,354.3
nitro,O=CC1CN([N+](=O)[O-])CCO1,O=C[C-]1CN([N+](=O)[O-])CCO1,349.9
methylsulfonyl,CS(=O)(=O)N1CCOC(C=O)C1,CS(=O)(=O)N1CCO[C-](C=O)C1,352.7
H,O=CC1CNCCO1,O=C[C-]1CNCCO1,362.3
aminomethyl,NCN1CCOC(C=O)C1,NCN1CCO[C-](C=O)C1,360.8
trifluoromethyl,O=CC1CN(C(F)(F)F)CCO1,O=C[C-]1CN(C(F)(F)F)CCO1,355.6

Hydration of the carbonyl group with O:

substituent,molecule,product,reaction enthalpy (kcal/mol)
tert-butyl,CC(C)(C)CC(C=O)CCO,CC(C)(C)CC(CCO)C(O)O,-5.4
cyclopropyl,O=CC(CCO)CC1CC1,OCCC(CC1CC1)C(O)O,-8.4
trifluoromethoxy,O=CC(CCO)COC(F)(F)F,OCCC(COC(F)(F)F)C(O)O,-9.0
hydroxy,O=CC(CO)CCO,OCCC(CO)C(O)O,-6.6
cyclobutyl,O=CC(CCO)CC1CCC1,OCCC(CC1CCC1)C(O)O,-8.1
4-fluorophenyl,O=CC(CCO)Cc1ccc(F)cc1,OCCC(Cc1ccc(F)cc1)C(O)O,-7.1
H,CC(C=O)CCO,CC(CCO)C(O)O,-6.0